Enthalpies of isomers of C7H9NO2S (computed, isolated molecules, 298.15 K, machine-learned potential, ±0.2 kcal/mol)

| isomer | enthalpy above the lowest of these (kcal/mol) |
| --- | --- |
| CC#C[C@H]1C(=O)N[C@H]1[S@](C)=O | 1.4 |
| CC#C[C@H]1C(=O)N[C@@H]1[S@](C)=O | 0.3 |
| CC#C[C@H]1C(=O)N[C@H]1[S@@](C)=O | 0.2 |
| CC#C[C@H]1C(=O)N[C@@H]1[S@@](C)=O | 0.0 |